One bond to hydrogen stretched or pressed: computed positions (Å) and forces (kJ/mol/Å, ±0.9); atoms in the order of the SMILES, hydrogens last

molecule,bond,relaxed length (Å),length (Å),"force on H, away from its neighbour (kJ/mol/Å)",energy above the relaxed shape (kJ/mol)
C=C[C@@H]([SiH3])N/C=C\OC,C9–H21,1.092,1.310,-367.3,49.5
CN(C)/C=C(/B(O)O)C1CC1,C11–H25,1.079,1.188,-266.6,16.0
C#CC[C@@H]1C=CCC[C@H]1c1ccc(N)cc1,C15–H32,1.082,0.953,638.1,36.5
CC(=O)/C=C/C=C/CC(C)=O,C4–H15,1.083,0.997,373.2,14.9
OCC[C@@H]1CC[C@@H]1C1CCC1,C9–H24,1.089,1.307,-377.8,50.8
CP(C)/C=C/CN,N7–H18,1.011,1.213,-456.4,57.0

C=C[C@@H]([SiH3])N/C=C\OC

atom x y z Fx Fy Fz
C1 2.189 -0.225 0.521 2.1 -2.3 -2.9
C2 2.028 -0.696 -0.716 -0.8 0.6 2.8
C3 0.702 -0.883 -1.400 -0.7 1.7 -1.7
Si4 0.317 -2.719 -1.637 -0.8 0.5 0.0
N5 -0.447 -0.289 -0.731 1.5 -3.4 -0.2
C6 -0.510 1.106 -0.678 -2.1 2.7 5.3
C7 -0.982 1.784 0.371 2.4 0.6 -12.4
O8 -1.329 1.106 1.512 -12.5 27.1 27.7
C9 -2.075 1.885 2.426 178.6 234.2 74.3
H10 3.175 -0.146 0.956 0.0 0.5 -0.1
H11 1.351 0.102 1.120 -2.0 0.7 0.9
H12 2.898 -1.004 -1.287 0.4 0.2 -0.1
H13 0.760 -0.448 -2.404 -0.1 -0.8 1.2
H14 -0.795 -2.892 -2.589 0.1 0.1 -0.1
H15 -0.061 -3.270 -0.320 -0.3 -0.5 0.1
H16 1.511 -3.430 -2.138 0.9 -0.3 -0.3
H17 -0.637 -0.702 0.172 0.1 0.4 -0.6
H18 -0.195 1.637 -1.564 -0.2 -0.7 0.5
H19 -1.093 2.858 0.374 0.3 -0.1 2.4
H20 -2.274 1.258 3.290 14.5 14.2 4.7
H21 -1.397 2.941 2.803 -194.6 -293.9 -103.4
H22 -3.021 2.204 1.985 13.2 18.7 2.0

CN(C)/C=C(/B(O)O)C1CC1

atom x y z Fx Fy Fz
C1 0.238 -2.106 1.028 -1.0 1.8 0.3
N2 0.472 -1.761 -0.370 -0.5 0.4 1.3
C3 1.365 -2.714 -1.000 2.2 -0.9 0.7
C4 0.835 -0.427 -0.604 -2.3 -0.9 1.6
C5 0.090 0.666 -0.327 4.2 1.3 -1.4
B6 0.762 2.057 -0.553 -1.7 -1.9 0.8
O7 1.753 2.285 -1.473 0.6 0.0 -1.2
O8 0.376 3.128 0.202 -0.6 -1.7 0.4
C9 -1.293 0.510 0.191 -3.0 -3.8 4.7
C10 -2.304 1.627 0.145 -7.0 -3.1 3.8
C11 -1.754 1.181 1.467 -149.2 -131.9 144.9
H12 -0.395 -1.363 1.502 -0.2 -0.8 -0.6
H13 -0.255 -3.076 1.080 0.0 0.0 0.1
H14 1.181 -2.163 1.587 1.2 -0.5 0.5
H15 2.363 -2.718 -0.538 -1.3 -0.3 -0.4
H16 0.946 -3.715 -0.911 -0.1 0.7 0.2
H17 1.468 -2.481 -2.057 0.2 -0.2 -1.6
H18 1.822 -0.306 -1.049 1.0 0.5 -0.8
H19 1.917 1.532 -2.039 0.0 0.6 0.2
H20 0.864 3.916 -0.048 0.5 2.0 0.0
H21 -1.707 -0.474 0.017 -0.2 -0.5 -1.0
H22 -1.981 2.589 -0.220 -0.2 0.5 1.5
H23 -3.318 1.350 -0.102 3.1 1.3 -0.7
H24 -1.050 1.845 1.945 -4.1 -4.1 7.7
H25 -2.457 0.559 2.195 158.7 141.3 -161.0

C#CC[C@@H]1C=CCC[C@H]1c1ccc(N)cc1

atom x y z Fx Fy Fz
C1 0.613 -0.934 3.714 -0.3 0.1 1.6
C2 1.136 -0.865 2.630 1.4 0.3 -2.6
C3 1.755 -0.755 1.310 1.6 0.0 2.9
C4 1.444 0.578 0.609 -0.7 -2.6 -0.1
C5 1.997 1.737 1.390 1.4 2.1 1.7
C6 1.352 2.892 1.564 0.4 0.4 1.3
C7 0.007 3.178 0.964 2.1 1.2 -1.2
C8 -0.344 2.171 -0.124 -0.6 -2.8 -2.1
C9 -0.059 0.743 0.349 1.2 4.2 0.3
C10 -0.581 -0.302 -0.603 -2.0 0.0 2.2
C11 -0.175 -0.341 -1.939 -0.1 -0.2 0.8
C12 -0.647 -1.312 -2.811 1.3 0.3 -4.3
C13 -1.546 -2.285 -2.370 8.1 11.6 3.0
N14 -2.071 -3.226 -3.262 -2.3 -3.5 1.4
C15 -1.958 -2.255 -1.038 398.2 423.5 -205.6
C16 -1.478 -1.277 -0.175 8.8 4.7 -10.3
H17 0.165 -0.998 4.675 -0.3 -0.3 -0.5
H18 1.408 -1.579 0.685 0.1 -0.7 -0.8
H19 2.837 -0.863 1.416 -2.1 0.5 -0.2
H20 1.955 0.532 -0.360 -0.2 0.3 -0.5
H21 2.972 1.600 1.846 -1.5 -0.1 -0.9
H22 1.809 3.666 2.169 -0.4 -0.5 -0.9
H23 -0.752 3.155 1.751 -1.1 0.5 1.1
H24 -0.007 4.193 0.560 0.0 -0.8 0.3
H25 0.250 2.380 -1.018 -0.1 -0.3 1.2
H26 -1.393 2.262 -0.409 0.3 0.2 0.4
H27 -0.568 0.605 1.308 0.2 -0.2 -0.4
H28 0.522 0.399 -2.312 -0.6 -0.8 -0.1
H29 -0.322 -1.315 -3.844 0.3 0.5 -0.3
H30 -2.395 -4.071 -2.819 1.1 0.9 -2.5
H31 -1.467 -3.435 -4.039 -0.4 -0.1 0.4
H32 -2.574 -2.909 -0.721 -412.5 -437.4 213.7
H33 -1.802 -1.278 0.859 -1.2 -0.6 1.1

CC(=O)/C=C/C=C/CC(C)=O

atom x y z Fx Fy Fz
C1 -1.255 0.741 -4.141 -1.5 0.8 -3.1
C2 0.220 0.475 -3.970 -13.1 -0.7 8.5
O3 0.989 0.571 -4.909 5.7 -0.3 -3.5
C4 0.732 0.088 -2.641 -352.8 63.5 -14.5
C5 -0.026 -0.024 -1.537 -9.7 3.0 -4.0
C6 0.497 -0.394 -0.238 2.5 0.2 -0.5
C7 -0.271 -0.479 0.857 1.2 -0.4 -1.0
C8 0.244 -0.846 2.206 2.0 2.2 2.4
C9 -0.157 0.144 3.289 -0.9 1.3 -2.9
C10 0.553 -0.002 4.608 -1.5 0.3 2.0
O11 -1.005 0.986 3.101 1.3 -1.7 0.7
H12 -1.582 1.542 -3.479 0.3 0.1 0.5
H13 -1.834 -0.150 -3.895 0.6 0.8 0.2
H14 -1.442 1.022 -5.172 0.1 -0.5 0.6
H15 1.713 -0.086 -2.607 367.1 -65.7 13.9
H16 -1.091 0.175 -1.591 1.8 -0.8 1.4
H17 1.561 -0.599 -0.172 -1.2 0.0 0.7
H18 -1.327 -0.252 0.785 -1.1 0.1 0.0
H19 1.330 -0.958 2.201 -2.0 0.2 -0.2
H20 -0.159 -1.815 2.522 -0.2 -1.5 -0.2
H21 1.600 0.279 4.487 1.0 0.2 -0.6
H22 0.090 0.639 5.352 0.4 -1.0 -0.6
H23 0.535 -1.040 4.939 0.1 0.0 0.4

OCC[C@@H]1CC[C@@H]1C1CCC1

atom x y z Fx Fy Fz
O1 2.769 1.681 1.632 -2.0 -1.6 0.3
C2 1.719 0.764 1.930 0.5 -1.0 -2.3
C3 0.423 1.363 1.424 2.2 1.3 1.9
C4 0.376 1.499 -0.083 -1.4 0.3 1.2
C5 -0.852 2.174 -0.730 1.7 -4.9 -0.3
C6 -0.719 1.184 -1.908 -3.6 0.5 -0.6
C7 0.119 0.256 -0.991 -0.9 1.1 -1.1
C8 -0.721 -0.841 -0.382 -16.1 10.0 -2.8
C9 -1.206 -1.973 -1.318 -301.1 24.6 -117.6
C10 -1.002 -2.965 -0.152 -16.4 -3.4 -2.5
C11 -0.060 -1.930 0.498 4.2 -1.1 -10.5
H12 3.600 1.284 1.895 0.3 0.1 0.2
H13 1.905 -0.198 1.443 -0.1 1.7 0.7
H14 1.657 0.593 3.009 0.2 0.3 -0.1
H15 -0.410 0.749 1.776 -0.2 0.1 0.1
H16 0.306 2.351 1.878 -0.2 -0.7 -0.6
H17 1.283 1.999 -0.424 0.0 0.0 -0.4
H18 -1.757 1.989 -0.150 -0.4 0.0 0.1
H19 -0.784 3.237 -0.947 -0.3 1.9 -0.2
H20 -1.634 0.763 -2.324 1.8 0.3 0.9
H21 -0.121 1.602 -2.715 1.2 0.1 -0.5
H22 1.006 -0.188 -1.447 1.1 0.0 -0.2
H23 -1.584 -0.420 0.145 3.3 -0.6 -0.2
H24 -2.398 -1.874 -1.845 347.3 -30.0 145.9
H25 -0.477 -2.145 -2.112 -18.3 1.4 -9.6
H26 -1.916 -3.083 0.429 1.2 -0.2 0.7
H27 -0.600 -3.948 -0.383 -0.3 -0.4 -2.0
H28 -0.089 -1.813 1.580 -2.4 0.0 -1.9
H29 0.973 -2.093 0.184 -1.6 0.2 1.6

CP(C)/C=C/CN

atom x y z Fx Fy Fz
C1 0.103 2.413 0.987 -0.6 -1.6 0.6
P2 1.202 1.232 0.103 -0.1 0.9 0.1
C3 0.905 1.830 -1.611 1.0 2.4 2.6
C4 0.118 -0.220 0.092 -0.4 2.1 -0.7
C5 0.546 -1.422 0.485 2.0 -4.0 0.2
C6 -0.267 -2.689 0.506 -6.5 24.2 12.6
N7 -1.647 -2.613 0.062 -227.5 232.1 256.4
H8 0.034 2.130 2.037 -0.3 0.0 -0.3
H9 -0.900 2.435 0.558 0.2 -0.3 0.2
H10 0.531 3.413 0.933 0.6 1.1 -0.6
H11 -0.159 1.883 -1.845 -0.8 0.0 0.0
H12 1.341 2.823 -1.724 -0.6 -1.3 -0.4
H13 1.393 1.163 -2.319 0.8 -1.2 -1.6
H14 -0.909 -0.099 -0.250 0.8 -0.7 0.0
H15 1.574 -1.523 0.823 1.6 0.2 0.4
H16 0.247 -3.436 -0.103 -5.3 -0.5 -5.3
H17 -0.257 -3.088 1.523 0.2 -0.2 0.8
H18 -2.268 -1.827 0.746 244.4 -278.4 -267.6
H19 -1.693 -2.271 -0.888 -9.5 25.3 2.8